Distorted molecules, calculated positions (Å) and forces (eV/Å, ±0.009). Atoms in the order of the SMILES, hydrogens last

CC#C[C@H](O)C(C)=O

Energy above the relaxed shape: 0.697 eV

{"atoms": ["C", "C", "C", "C", "O", "C", "C", "O", "H", "H", "H", "H", "H", "H", "H", "H"],
 "positions": [[1.487, -1.93, 2.022], [1.05, -0.871, 0.931], [0.86, -0.045, 0.083], [0.473, 0.845, -0.978], [1.252, 2.071, -0.891], [-1.013, 1.236, -0.8], [-2.001, 0.109, -0.977], [-1.408, 2.378, -0.552], [2.248, -2.567, 1.68], [1.806, -1.421, 2.844], [0.591, -2.421, 2.348], [0.643, 0.412, -1.962], [0.659, 2.736, -0.655], [-1.846, -0.384, -1.942], [-1.828, -0.693, -0.226], [-3.04, 0.579, -0.833]],
 "forces": [[-2.641, 1.985, -3.122], [1.423, -2.524, 2.434], [-0.25, -0.323, -0.27], [0.264, 2.879, 0.34], [1.31, -2.715, -0.951], [-1.248, 0.481, -0.046], [-1.123, 0.34, 0.826], [1.457, -1.684, -0.377], [0.689, -0.884, -0.653], [1.135, 1.585, 2.15], [-0.267, -0.699, -0.154], [-0.143, -0.106, -0.026], [-1.708, 1.773, 0.64], [-0.297, 0.289, 0.009], [-0.123, 0.664, -0.322], [1.52, -1.056, -0.478]]}

O/N=C(\CCc1ccccc1)c1ccccc1

Energy above the relaxed shape: 2.725 eV

{"atoms": ["O", "N", "C", "C", "C", "C", "C", "C", "C", "C", "C", "C", "C", "C", "C", "C", "C", "H", "H", "H", "H", "H", "H", "H", "H", "H", "H", "H", "H", "H", "H", "H"],
 "positions": [[2.287, -0.485, -2.895], [1.449, -1.3, -2.207], [0.394, -0.56, -1.647], [0.277, 0.922, -2.076], [1.2, 1.842, -1.123], [0.955, 1.767, 0.261], [1.59, 0.699, 1.076], [1.348, 0.659, 2.484], [0.403, 1.555, 2.995], [-0.291, 2.474, 2.365], [-0.012, 2.618, 1.029], [-0.573, -1.294, -0.948], [-0.681, -2.727, -1.102], [-1.579, -3.446, -0.32], [-2.426, -2.789, 0.617], [-2.313, -1.402, 0.721], [-1.333, -0.65, -0.064], [2.923, -1.026, -3.157], [0.464, 1.111, -3.046], [-0.775, 1.177, -1.784], [2.24, 1.582, -1.362], [1.07, 2.922, -1.472], [2.306, 0.052, 0.613], [1.709, -0.144, 3.063], [0.138, 1.418, 4.074], [-1.019, 3.159, 2.725], [-0.393, 3.318, 0.307], [-0.063, -3.151, -1.789], [-1.673, -4.472, -0.404], [-3.179, -3.343, 1.173], [-2.954, -0.872, 1.499], [-1.248, 0.365, 0.275]],
 "forces": [[-3.643, 4.286, 1.105], [-3.862, 1.567, 2.775], [5.361, -0.525, -4.946], [-1.481, -0.646, 6.379], [0.193, 1.337, -4.342], [-1.132, -1.604, 7.108], [-1.138, 2.596, 0.237], [-1.106, 1.026, -3.08], [1.093, -3.312, 5.047], [-0.867, 2.347, -3.351], [2.764, -1.657, -4.38], [0.137, -2.482, -0.33], [-2.008, 1.881, 2.337], [0.045, 2.271, 0.239], [0.536, 0.905, -0.891], [0.041, 0.568, 0.536], [-3.704, -0.702, 3.7], [4.315, -3.631, -1.827], [0.748, 0.311, -3.202], [0.754, 0.092, -0.693], [-0.239, 0.027, 0.128], [0.06, -1.287, 0.257], [0.174, -0.381, -0.187], [0.563, -0.503, 0.686], [0.476, 0.066, -0.845], [-0.342, 0.05, 0.976], [-0.826, 0.721, 0.539], [1.486, -1.372, -1.746], [0.025, -1.895, -0.355], [0.286, 0.125, -0.026], [0.996, -0.576, -1.26], [0.291, 0.398, -0.595]]}

CC(C)(C)/C=C\CF

Energy above the relaxed shape: 1.589 eV

{"atoms": ["C", "C", "C", "C", "C", "C", "C", "F", "H", "H", "H", "H", "H", "H", "H", "H", "H", "H", "H", "H", "H"],
 "positions": [[0.518, 1.441, -0.002], [0.688, -0.072, 0.408], [-0.166, -0.322, 1.663], [2.072, -0.431, 0.699], [0.188, -0.889, -0.833], [-0.998, -0.854, -1.491], [-2.185, 0.138, -1.327], [-3.365, -0.575, -1.3], [1.137, 1.682, -0.952], [1.035, 2.092, 0.864], [-0.41, 1.795, -0.107], [0.197, 0.234, 2.441], [-0.074, -1.389, 1.866], [-1.273, -0.023, 1.543], [2.784, -0.218, -0.172], [2.26, -1.411, 0.875], [2.555, 0.23, 1.482], [0.837, -1.578, -1.145], [-1.238, -1.521, -2.289], [-2.196, 0.947, -1.943], [-2.115, 0.542, -0.252]],
 "forces": [[6.713, 0.02, 1.372], [-3.17, 1.507, -1.929], [-2.257, -1.243, -2.531], [3.439, 3.968, -1.202], [-3.194, 2.488, 1.758], [-0.543, 1.723, 0.369], [1.802, -2.498, 5.537], [-0.25, -0.018, -0.848], [-1.052, -0.469, 1.469], [-1.087, -1.229, -1.765], [-3.579, 0.87, -0.407], [1.083, 1.324, 2.092], [-0.371, 0.076, 0.375], [1.688, -0.682, 0.007], [-1.135, -0.105, 0.638], [0.12, -3.035, 1.036], [-0.852, -0.9, -0.391], [2.505, -2.793, -1.231], [0.434, -0.639, -0.464], [-0.28, 1.86, -2.302], [-0.013, -0.224, -1.582]]}